# Calculated reaction enthalpies from bond strengths (isolated molecules, 298.15 K, bond dissociation enthalpies in kJ/mol, ±1.9 kJ/mol)

Cc1cscc1Cl + N (ammonia) → NCl + Cc1ccsc1: ΔH 124 kJ/mol
  broken: Cl-C in Cc1cscc1Cl 413, N-H in N (ammonia) 449
  formed: Cl-N in NCl 256, C-H in Cc1ccsc1 482